Bond strengths (calculated, isolated molecules, 298.15 K, some bonds left out, ±0.5 kcal/mol)

COC1COC(Cl)C1

{"bond": "C-H", "radicals_formed": "COC1[CH]C(Cl)OC1 + [H]", "bond_dissociation_enthalpy_kcal_per_mol": 99.4}
{"bond": "C-H", "radicals_formed": "COC1CO[C](Cl)C1 + [H]", "bond_dissociation_enthalpy_kcal_per_mol": 96.7}
{"bond": "C-H", "radicals_formed": "COC1[CH]OC(Cl)C1 + [H]", "bond_dissociation_enthalpy_kcal_per_mol": 96.7}
{"bond": "C-H", "radicals_formed": "CO[C]1COC(Cl)C1 + [H]", "bond_dissociation_enthalpy_kcal_per_mol": 96.1}
{"bond": "C-H", "radicals_formed": "[CH2]OC1COC(Cl)C1 + [H]", "bond_dissociation_enthalpy_kcal_per_mol": 96.1}
{"bond": "C-O", "radicals_formed": "C[O] + ClC1C[CH]CO1", "bond_dissociation_enthalpy_kcal_per_mol": 84.6}
{"bond": "C-O", "radicals_formed": "[CH3] + [O]C1COC(Cl)C1", "bond_dissociation_enthalpy_kcal_per_mol": 84.4}
{"bond": "C-Cl", "radicals_formed": "COC1C[CH]OC1 + [Cl]", "bond_dissociation_enthalpy_kcal_per_mol": 83.9}

COC1COC(O)C1

{"bond": "O-H", "radicals_formed": "COC1COC([O])C1 + [H]", "bond_dissociation_enthalpy_kcal_per_mol": 106.9}
{"bond": "C-H", "radicals_formed": "COC1[CH]C(O)OC1 + [H]", "bond_dissociation_enthalpy_kcal_per_mol": 101.9}
{"bond": "C-O", "radicals_formed": "COC1C[CH]OC1 + [OH]", "bond_dissociation_enthalpy_kcal_per_mol": 99.8}
{"bond": "C-H", "radicals_formed": "COC1CO[C](O)C1 + [H]", "bond_dissociation_enthalpy_kcal_per_mol": 97.2}
{"bond": "C-H", "radicals_formed": "CO[C]1COC(O)C1 + [H]", "bond_dissociation_enthalpy_kcal_per_mol": 96.7}
{"bond": "C-H", "radicals_formed": "[CH2]OC1COC(O)C1 + [H]", "bond_dissociation_enthalpy_kcal_per_mol": 96.3}
{"bond": "C-H", "radicals_formed": "COC1[CH]OC(O)C1 + [H]", "bond_dissociation_enthalpy_kcal_per_mol": 93.1}
{"bond": "C-O", "radicals_formed": "C[O] + OC1C[CH]CO1", "bond_dissociation_enthalpy_kcal_per_mol": 85.3}
{"bond": "C-O", "radicals_formed": "[CH3] + [O]C1COC(O)C1", "bond_dissociation_enthalpy_kcal_per_mol": 83.8}

COC1COC(OC)C1

{"bond": "C-H", "radicals_formed": "COC1[CH]C(OC)OC1 + [H]", "bond_dissociation_enthalpy_kcal_per_mol": 101.7}
{"bond": "C-H", "radicals_formed": "CO[C]1CC(OC)CO1 + [H]", "bond_dissociation_enthalpy_kcal_per_mol": 97.1}
{"bond": "C-H", "radicals_formed": "[CH2]OC1CC(OC)CO1 + [H]", "bond_dissociation_enthalpy_kcal_per_mol": 97.0}
{"bond": "C-H", "radicals_formed": "CO[C]1COC(OC)C1 + [H]", "bond_dissociation_enthalpy_kcal_per_mol": 96.1}
{"bond": "C-H", "radicals_formed": "[CH2]OC1COC(OC)C1 + [H]", "bond_dissociation_enthalpy_kcal_per_mol": 96.0}
{"bond": "C-H", "radicals_formed": "COC1[CH]OC(OC)C1 + [H]", "bond_dissociation_enthalpy_kcal_per_mol": 94.8}
{"bond": "C-O", "radicals_formed": "COC1C[CH]OC1 + C[O]", "bond_dissociation_enthalpy_kcal_per_mol": 90.3}
{"bond": "C-O", "radicals_formed": "C[O] + COC1C[CH]CO1", "bond_dissociation_enthalpy_kcal_per_mol": 84.7}
{"bond": "C-O", "radicals_formed": "COC1COC([O])C1 + [CH3]", "bond_dissociation_enthalpy_kcal_per_mol": 84.6}
{"bond": "C-O", "radicals_formed": "[CH3] + COC1CC([O])CO1", "bond_dissociation_enthalpy_kcal_per_mol": 83.6}

COC1COC(P(C)(C)=O)C1

{"bond": "C-H", "radicals_formed": "[CH2]P(C)(=O)C1CC(OC)CO1 + [H]", "bond_dissociation_enthalpy_kcal_per_mol": 103.1}
{"bond": "C-H", "radicals_formed": "COC1[CH]C(P(C)(C)=O)OC1 + [H]", "bond_dissociation_enthalpy_kcal_per_mol": 97.4}
{"bond": "C-H", "radicals_formed": "CO[C]1COC(P(C)(C)=O)C1 + [H]", "bond_dissociation_enthalpy_kcal_per_mol": 96.4}
{"bond": "C-H", "radicals_formed": "[CH2]OC1COC(P(C)(C)=O)C1 + [H]", "bond_dissociation_enthalpy_kcal_per_mol": 96.3}
{"bond": "C-H", "radicals_formed": "COC1[CH]OC(P(C)(C)=O)C1 + [H]", "bond_dissociation_enthalpy_kcal_per_mol": 93.9}
{"bond": "C-H", "radicals_formed": "COC1CO[C](P(C)(C)=O)C1 + [H]", "bond_dissociation_enthalpy_kcal_per_mol": 89.5}
{"bond": "C-P", "radicals_formed": "COC1COC([P](C)=O)C1 + [CH3]", "bond_dissociation_enthalpy_kcal_per_mol": 86.2}
{"bond": "C-O", "radicals_formed": "C[O] + CP(C)(=O)C1C[CH]CO1", "bond_dissociation_enthalpy_kcal_per_mol": 85.6}
{"bond": "C-O", "radicals_formed": "[CH3] + CP(C)(=O)C1CC([O])CO1", "bond_dissociation_enthalpy_kcal_per_mol": 83.9}
{"bond": "C-P", "radicals_formed": "COC1C[CH]OC1 + C[P](C)=O", "bond_dissociation_enthalpy_kcal_per_mol": 79.3}

COC1COC(SC)C1

{"bond": "C-H", "radicals_formed": "COC1[CH]C(SC)OC1 + [H]", "bond_dissociation_enthalpy_kcal_per_mol": 98.8}
{"bond": "C-H", "radicals_formed": "CO[C]1COC(SC)C1 + [H]", "bond_dissociation_enthalpy_kcal_per_mol": 96.2}
{"bond": "C-H", "radicals_formed": "[CH2]OC1COC(SC)C1 + [H]", "bond_dissociation_enthalpy_kcal_per_mol": 96.0}
{"bond": "C-H", "radicals_formed": "COC1[CH]OC(SC)C1 + [H]", "bond_dissociation_enthalpy_kcal_per_mol": 95.5}
{"bond": "C-H", "radicals_formed": "[CH2]SC1CC(OC)CO1 + [H]", "bond_dissociation_enthalpy_kcal_per_mol": 94.6}
{"bond": "C-H", "radicals_formed": "COC1CO[C](SC)C1 + [H]", "bond_dissociation_enthalpy_kcal_per_mol": 92.2}
{"bond": "C-O", "radicals_formed": "C[O] + CSC1C[CH]CO1", "bond_dissociation_enthalpy_kcal_per_mol": 84.7}
{"bond": "C-O", "radicals_formed": "[CH3] + CSC1CC([O])CO1", "bond_dissociation_enthalpy_kcal_per_mol": 83.6}
{"bond": "C-S", "radicals_formed": "COC1COC([S])C1 + [CH3]", "bond_dissociation_enthalpy_kcal_per_mol": 75.2}
{"bond": "C-S", "radicals_formed": "COC1C[CH]OC1 + C[S]", "bond_dissociation_enthalpy_kcal_per_mol": 70.9}

COC1COC(c2ccccc2)C1

{"bond": "C-H", "radicals_formed": "COC1COC(c2cc[c]cc2)C1 + [H]", "bond_dissociation_enthalpy_kcal_per_mol": 112.9}
{"bond": "C-H", "radicals_formed": "COC1COC(c2c[c]ccc2)C1 + [H]", "bond_dissociation_enthalpy_kcal_per_mol": 112.6}
{"bond": "C-H", "radicals_formed": "COC1COC(c2[c]cccc2)C1 + [H]", "bond_dissociation_enthalpy_kcal_per_mol": 112.6}
{"bond": "C-H", "radicals_formed": "COC1[CH]C(c2ccccc2)OC1 + [H]", "bond_dissociation_enthalpy_kcal_per_mol": 100.3}
{"bond": "C-C", "radicals_formed": "COC1C[CH]OC1 + [c]1ccccc1", "bond_dissociation_enthalpy_kcal_per_mol": 99.1}
{"bond": "C-H", "radicals_formed": "CO[C]1COC(c2ccccc2)C1 + [H]", "bond_dissociation_enthalpy_kcal_per_mol": 96.0}
{"bond": "C-H", "radicals_formed": "[CH2]OC1COC(c2ccccc2)C1 + [H]", "bond_dissociation_enthalpy_kcal_per_mol": 95.7}
{"bond": "C-H", "radicals_formed": "COC1[CH]OC(c2ccccc2)C1 + [H]", "bond_dissociation_enthalpy_kcal_per_mol": 92.8}
{"bond": "C-O", "radicals_formed": "C[O] + [CH]1COC(c2ccccc2)C1", "bond_dissociation_enthalpy_kcal_per_mol": 85.2}
{"bond": "C-O", "radicals_formed": "[CH3] + [O]C1COC(c2ccccc2)C1", "bond_dissociation_enthalpy_kcal_per_mol": 83.8}
{"bond": "C-H", "radicals_formed": "COC1CO[C](c2ccccc2)C1 + [H]", "bond_dissociation_enthalpy_kcal_per_mol": 81.6}

COOC1CC(C#N)CO1

{"bond": "C-C", "radicals_formed": "COOC1C[CH]CO1 + [C]#N", "bond_dissociation_enthalpy_kcal_per_mol": 117.4}
{"bond": "C-H", "radicals_formed": "COOC1[CH]C(C#N)CO1 + [H]", "bond_dissociation_enthalpy_kcal_per_mol": 100.8}
{"bond": "C-H", "radicals_formed": "COOC1CC(C#N)[CH]O1 + [H]", "bond_dissociation_enthalpy_kcal_per_mol": 95.9}
{"bond": "C-H", "radicals_formed": "COOC1C[C](C#N)CO1 + [H]", "bond_dissociation_enthalpy_kcal_per_mol": 90.1}
{"bond": "C-O", "radicals_formed": "CO[O] + N#CC1C[CH]OC1", "bond_dissociation_enthalpy_kcal_per_mol": 72.5}
{"bond": "C-O", "radicals_formed": "[CH3] + N#CC1COC(O[O])C1", "bond_dissociation_enthalpy_kcal_per_mol": 70.0}
{"bond": "O-O", "radicals_formed": "C[O] + N#CC1COC([O])C1", "bond_dissociation_enthalpy_kcal_per_mol": 39.5}

COOC1CC(CO)CO1

{"bond": "O-H", "radicals_formed": "COOC1CC(C[O])CO1 + [H]", "bond_dissociation_enthalpy_kcal_per_mol": 105.7}
{"bond": "C-H", "radicals_formed": "COOC1[CH]C(CO)CO1 + [H]", "bond_dissociation_enthalpy_kcal_per_mol": 99.7}
{"bond": "C-H", "radicals_formed": "COOC1C[C](CO)CO1 + [H]", "bond_dissociation_enthalpy_kcal_per_mol": 98.5}
{"bond": "C-H", "radicals_formed": "COOC1CC(CO)[CH]O1 + [H]", "bond_dissociation_enthalpy_kcal_per_mol": 96.1}
{"bond": "C-O", "radicals_formed": "[CH2]C1COC(OOC)C1 + [OH]", "bond_dissociation_enthalpy_kcal_per_mol": 95.3}
{"bond": "C-H", "radicals_formed": "COOC1CC([CH]O)CO1 + [H]", "bond_dissociation_enthalpy_kcal_per_mol": 94.0}
{"bond": "C-C", "radicals_formed": "COOC1C[CH]CO1 + [CH2]O", "bond_dissociation_enthalpy_kcal_per_mol": 86.0}
{"bond": "C-O", "radicals_formed": "CO[O] + OCC1C[CH]OC1", "bond_dissociation_enthalpy_kcal_per_mol": 73.3}
{"bond": "C-O", "radicals_formed": "[CH3] + [O]OC1CC(CO)CO1", "bond_dissociation_enthalpy_kcal_per_mol": 69.8}
{"bond": "O-O", "radicals_formed": "C[O] + [O]C1CC(CO)CO1", "bond_dissociation_enthalpy_kcal_per_mol": 38.7}